Bond strengths (calculated, gas phase, 298.15 K, from a machine-learned potential, ±0.02 eV):

CC(=O)Oc1ccc2cccc(Cl)c2c1:

bond: radicals formed | bond dissociation enthalpy (eV)
C-O: C[C]=O + [O]c1ccc2cccc(Cl)c2c1 | 3.224
C-C: [CH3] + O=[C]Oc1ccc2cccc(Cl)c2c1 | 4.050
C-Cl: CC(=O)Oc1ccc2ccc[c]c2c1 + [Cl] | 4.219
C-H: [CH2]C(=O)Oc1ccc2cccc(Cl)c2c1 + [H] | 4.272
C-O: CC([O])=O + Clc1cccc2cc[c]cc12 | 4.349
C-H: CC(=O)Oc1ccc2c[c]cc(Cl)c2c1 + [H] | 4.909
C-H: CC(=O)Oc1c[c]c2cccc(Cl)c2c1 + [H] | 4.922
C-H: CC(=O)Oc1ccc2[c]ccc(Cl)c2c1 + [H] | 4.933
C-H: CC(=O)Oc1[c]cc2cccc(Cl)c2c1 + [H] | 4.951
C-H: CC(=O)Oc1ccc2cc[c]c(Cl)c2c1 + [H] | 4.964
C-H: CC(=O)Oc1[c]c2c(Cl)cccc2cc1 + [H] | 5.022

CS(=O)(=O)CC(=O)OCF:

C-S: C[S](=O)=O + [CH2]C(=O)OCF | 2.810
C-S: [CH3] + O=C(C[S](=O)=O)OCF | 3.223
C-C: [CH2]S(C)(=O)=O + O=[C]OCF | 4.047
C-O: CS(=O)(=O)C[C]=O + [O]CF | 4.148
C-O: CS(=O)(=O)CC([O])=O + [CH2]F | 4.170
C-H: CS(=O)(=O)[CH]C(=O)OCF + [H] | 4.334
C-H: CS(=O)(=O)CC(=O)O[CH]F + [H] | 4.438
C-H: [CH2]S(=O)(=O)CC(=O)OCF + [H] | 4.543
C-F: [CH2]OC(=O)CS(C)(=O)=O + [F] | 4.982

CC(=O)Nc1cccc(C(C)C)n1:

C-C: C[CH]c1cccc(NC(C)=O)n1 + [CH3] | 3.355
C-H: C[C](C)c1cccc(NC(C)=O)n1 + [H] | 3.760
C-N: C[C]=O + CC(C)c1cccc([NH])n1 | 3.781
C-C: [CH3] + CC(C)c1cccc(N[C]=O)n1 | 3.833
C-H: [CH2]C(=O)Nc1cccc(C(C)C)n1 + [H] | 4.246
C-C: CC(=O)Nc1ccc[c]n1 + C[CH]C | 4.277
C-H: [CH2]C(C)c1cccc(NC(C)=O)n1 + [H] | 4.430
N-H: CC(=O)[N]c1cccc(C(C)C)n1 + [H] | 4.517
C-N: CC([NH])=O + CC(C)c1ccc[c]n1 | 4.790
C-H: CC(=O)Nc1c[c]cc(C(C)C)n1 + [H] | 4.864
C-H: CC(=O)Nc1cc[c]c(C(C)C)n1 + [H] | 4.942
C-H: CC(=O)Nc1[c]ccc(C(C)C)n1 + [H] | 4.966

C#CCCC(C)C(=O)OC:

C-C: C#C[CH2] + [CH2]C(C)C(=O)OC | 3.463
C-C: C#CC[CH2] + C[CH]C(=O)OC | 3.627
C-C: C#CCC[CH]C(=O)OC + [CH3] | 3.639
C-O: C#CCCC(C)C([O])=O + [CH3] | 3.811
C-H: C#C[CH]CC(C)C(=O)OC + [H] | 3.875
C-H: C#CCC[C](C)C(=O)OC + [H] | 3.940
C-C: C#CCC[CH]C + CO[C]=O | 4.026
C-H: C#CCCC(C)C(=O)O[CH2] + [H] | 4.308
C-O: C#CCCC(C)[C]=O + C[O] | 4.360
C-H: C#CC[CH]C(C)C(=O)OC + [H] | 4.378
C-H: C#CCCC([CH2])C(=O)OC + [H] | 4.431
C-C: [C]#C + [CH2]CC(C)C(=O)OC | 5.460
C-H: [C]#CCCC(C)C(=O)OC + [H] | 5.770

CC(=O)c1cccc(S)c1:

S-H: CC(=O)c1cccc([S])c1 + [H] | 3.505
C-C: [CH3] + O=[C]c1cccc(S)c1 | 3.696
C-S: CC(=O)c1c[c]ccc1 + [SH] | 3.805
C-H: [CH2]C(=O)c1cccc(S)c1 + [H] | 4.190
C-C: C[C]=O + Sc1c[c]ccc1 | 4.238
C-H: CC(=O)c1[c]c(S)ccc1 + [H] | 4.870
C-H: CC(=O)c1[c]ccc(S)c1 + [H] | 4.882
C-H: CC(=O)c1c[c]cc(S)c1 + [H] | 4.897
C-H: CC(=O)c1cc[c]c(S)c1 + [H] | 4.911

COC(=O)c1cccnc1Br:

C-Br: COC(=O)c1[c]nccc1 + [Br] | 3.163
C-O: [CH3] + [O]C(=O)c1cccnc1Br | 3.724
C-O: C[O] + O=[C]c1cccnc1Br | 4.246
C-H: [CH2]OC(=O)c1cccnc1Br + [H] | 4.318
C-C: CO[C]=O + Brc1[c]cccn1 | 4.480
C-H: COC(=O)c1cc[c]nc1Br + [H] | 4.699
C-H: COC(=O)c1[c]ccnc1Br + [H] | 4.915
C-H: COC(=O)c1c[c]cnc1Br + [H] | 4.960

NC1CC1C=CBr:

C-Br: [CH]=CC1CC1N + [Br] | 3.567
C-N: [NH2] + BrC=CC1[CH]C1 | 4.175
C-H: NC1C[C]1C=CBr + [H] | 4.180
N-H: [NH]C1CC1C=CBr + [H] | 4.186
C-H: N[C]1CC1C=CBr + [H] | 4.279
C-H: NC1CC1[C]=CBr + [H] | 4.556
C-H: NC1CC1C=[C]Br + [H] | 4.739
C-H: NC1[CH]C1C=CBr + [H] | 4.754
C-C: NC1[CH]C1 + [CH]=CBr | 4.826

COC(=O)C1CCCC(OC(C)=O)C1:

C-O: [CH3] + CC(=O)OC1CCCC(C([O])=O)C1 | 3.807
C-O: COC(=O)C1C[CH]CCC1 + CC([O])=O | 3.932
C-H: COC(=O)[C]1CCCC(OC(C)=O)C1 + [H] | 3.958
C-C: CO[C]=O + CC(=O)OC1C[CH]CCC1 | 4.013
C-C: COC(=O)C1CCCC(O[C]=O)C1 + [CH3] | 4.058
C-H: [CH2]C(=O)OC1CCCC(C(=O)OC)C1 + [H] | 4.275
C-H: COC(=O)C1C[CH]CC(OC(C)=O)C1 + [H] | 4.306
C-H: [CH2]OC(=O)C1CCCC(OC(C)=O)C1 + [H] | 4.312
C-H: COC(=O)C1CCC[C](OC(C)=O)C1 + [H] | 4.313
C-H: COC(=O)C1CC[CH]C(OC(C)=O)C1 + [H] | 4.343
C-H: COC(=O)C1[CH]CCC(OC(C)=O)C1 + [H] | 4.353
C-O: C[O] + CC(=O)OC1CCCC([C]=O)C1 | 4.353
C-O: COC(=O)C1CCCC([O])C1 + C[C]=O | 4.376
C-H: COC(=O)C1[CH]C(OC(C)=O)CCC1 + [H] | 4.381